## Acidities, calculated (isolated molecules, 298.15 K, ±2 kJ/mol)

### C=CCCSC(=O)CCC(=O)O

ion formed,atom,deprotonation enthalpy (kJ/mol)
C=CCCSC(=O)[CH-]CC(=O)O,C,1422
C=CCCSC(=O)CCC(=O)[O-],O,1424
C=CCCSC(=O)C[CH-]C(=O)O,C,1514

### CC(C)(C)CNc1cccc(C(=O)O)c1

ion formed,atom,deprotonation enthalpy (kJ/mol)
CC(C)(C)CNc1cccc(C(=O)[O-])c1,O,1429
CC(C)(C)C[N-]c1cccc(C(=O)O)c1,N,1483

### C=CC1CCCCC1C=O

ion formed,atom,deprotonation enthalpy (kJ/mol)
C=CC1CCCC[C-]1C=O,C,1516

### C=CC(CC(=O)O)CC(C=C)c1ccccc1

ion formed,atom,deprotonation enthalpy (kJ/mol)
C=CC(CC(=O)[O-])CC(C=C)c1ccccc1,O,1421
C=CC([CH-]C(=O)O)CC(C=C)c1ccccc1,C,1508

### C#CCC1C=C1N(C)C

ion formed,atom,deprotonation enthalpy (kJ/mol)
[C-]#CCC1C=C1N(C)C,C,1587

### COc1cccc(Cc2ccccc2)c1C(N)=O

ion formed,atom,deprotonation enthalpy (kJ/mol)
COc1cccc(Cc2ccccc2)c1C([NH-])=O,N,1475

### CC(=O)OC(=O)C[N+](=O)[O-]

ion formed,atom,deprotonation enthalpy (kJ/mol)
CC(=O)OC(=O)[CH-][N+](=O)[O-],C,1355
[CH2-]C(=O)OC(=O)C[N+](=O)[O-],C,1425

### NC(=O)C=CCBr

ion formed,atom,deprotonation enthalpy (kJ/mol)
[NH-]C(=O)C=CCBr,N,1470

### Brc1cc2cccc(Cc3ccccc3)c2[nH]1

ion formed,atom,deprotonation enthalpy (kJ/mol)
Brc1cc2cccc(Cc3ccccc3)c2[n-]1,N,1409

### O=CC1COC(C(F)(F)F)C1

ion formed,atom,deprotonation enthalpy (kJ/mol)
O=C[C-]1COC(C(F)(F)F)C1,C,1474

### CS(=O)(=O)CNC(=O)NCF

ion formed,atom,deprotonation enthalpy (kJ/mol)
CS(=O)(=O)C[N-]C(=O)NCF,N,1406
CS(=O)(=O)CNC(=O)[N-]CF,N,1416
CS(=O)(=O)[CH-]NC(=O)NCF,C,1465
[CH2-]S(=O)(=O)CNC(=O)NCF,C,1475